Tautomeric equilibria (calculated, isolated molecules, 298.15 K, ±1.5 kJ/mol)

tautomer A	tautomer B	ΔH (A to B) (kJ/mol)	ΔG (A to B) (kJ/mol)	B at equilibrium (%)
CC(=O)NC1CC(C#N)CO1	C=C(O)NC1CC(C#N)CO1	101	103	<1
CC(=O)NC1CC(C#N)CO1	CC(O)=NC1CC(C#N)CO1	39	41	<1
CC(O)C(=O)CC=O	CC(O)=C(O)C=CO	54	55	<1
CC(O)C(=O)CC=O	CC(O)C(O)=CC=O	-7	-1	62
CC(O)C(=O)CC=O	C=C(O)C(O)CC=O	37	41	<1
CC(O)C(=O)CC=O	CC(O)C(=O)C=CO	-19	-15	>99
NNC(=S)NCF	NN=C(S)NCF	37	38	<1
NNC(=S)NCF	NNC(S)=NCF	50	52	<1